Electron affinities of radicals (computed, gas phase, 298.15 K, ±1.9 kJ/mol):

{"radical": "COCC#CCC[O]", "anion": "COCC#CCC[O-]", "electron_affinity_kj_per_mol": 207}